# Computed proton affinities (gas phase, 298.15 K, machine-learned potential, ±0.5 kcal/mol)

## CC(=O)OCC(=O)CC(C)C

ion formed: atom, proton affinity (kcal/mol)
- CC(=[OH+])OCC(=O)CC(C)C: O, 205.1

## CC(=O)OCC(=O)CC(N)=O

- CC(=O)OCC(=O)CC(N)=[OH+]: O, 215.1
- CC(=[OH+])OCC(=O)CC(N)=O: O, 213.3

## CC(=O)OCC(=O)CCN

- CC(=O)OCC(=O)CC[NH3+]: N, 228.3
- CC(=[OH+])OCC(=O)CCN: O, 206.2

## CC(=O)OCC(=O)CN[N+](=O)[O-]

- CC(=O)OCC(=O)C[NH2+][N+](=O)[O-]: N, 191.7
- CC(=O)[OH+]CC(=O)CN[N+](=O)[O-]: O, 182.9

## CC(=O)OCC(=O)CO

- CC(=[OH+])OCC(=O)CO: O, 200.0
- CC(=O)OCC(=O)C[OH2+]: O, 190.3
- CC(=O)[OH+]CC(=O)CO: O, 185.9

## CC(=O)OCC(=O)COC(F)(F)F

- CC(=[OH+])OCC(=O)COC(F)(F)F: O, 194.9
- CC(=O)[OH+]CC(=O)COC(F)(F)F: O, 181.8

## CC(=O)OCC(=O)COS(C)(=O)=O

- CC(=[OH+])OCC(=O)COS(C)(=O)=O: O, 207.4
- CC(=O)OCC(=O)COS(C)(=O)=[OH+]: O, 201.3

## CC(=O)OCC(=O)C[N+](=O)[O-]

- CC(=[OH+])OCC(=O)C[N+](=O)[O-]: O, 191.4
- CC(=O)[OH+]CC(=O)C[N+](=O)[O-]: O, 177.8

## CC(=O)OCC(=O)Cc1ccc(Cl)cc1

- CC(=[OH+])OCC(=O)Cc1ccc(Cl)cc1: O, 204.2

## CC(C)(C)CC(=O)CBr

- CC(C)(C)CC(=[OH+])CBr: O, 199.4

## CC(C)(C)CC(=O)CC#N

- CC(C)(C)CC(=O)CC#[NH+]: N, 190.8
- CC(C)(C)CC(=[OH+])CC#N: O, 190.6

## CC(C)(C)CC(=O)CC(C)(C)C

- CC(C)(C)CC(=[OH+])CC(C)(C)C: O, 205.8